Heats of reaction, computed (gas phase, 298.15 K, ±3 kJ/mol)

reaction: type | reaction enthalpy (kJ/mol)
CC(=O)Cc1cc[nH]c1Cl + hydrogen chloride, Cl ⇌ CC(=O)Cc1cc[nH]c1 + chlorine, ClCl: reverse of the chlorination of the aromatic ring | 117
CC(=O)C(Cl)c1cc[nH]c1 + hydrogen chloride, Cl ⇌ CC(=O)Cc1cc[nH]c1 + chlorine, ClCl: reverse of the chlorination of a saturated carbon | 116
CNC(=O)COC(=O)C(O)C(=O)OC + water, O ⇌ COC(=O)C(O)C(=O)OCC(=O)O + methylamine, CN: reverse of the condensation of the acid with methylamine | 37
COC(=O)COC(=O)C(O)C(=O)OC + water, O ⇌ COC(=O)C(O)C(=O)OCC(=O)O + methanol, CO: reverse of the esterification with methanol | 23
CC1CC(CO)C(=O)O1 + fluoroform, FC(F)F ⇌ O=C1OC(C(F)(F)F)CC1CO + methane, C: reverse of the exchange of groups with methane | -13
CC1CC(C(F)(F)F)OC1=O + methanol, CO ⇌ O=C1OC(C(F)(F)F)CC1CO + methane, C: reverse of the exchange of groups with methane | -29